**Conformers of CS[C@@]1(C(=O)O[C@@H]2CCSCS2)CCC[C@H](Cl)[C@@H]1/C(Cl)=N/O (computed, isolated molecules, atoms numbered as in the SMILES, hydrogens last, from a machine-learned potential, ±0.1 kcal/mol)**

conformer  shape                                                                                                                                                                                          relative energy (kcal/mol)
1          C1-S2-C3-C4 -72°; S2-C3-C4-O5 90°; C3-C4-O6-C7 174°; C4-O6-C7-C8 -150°; C16-C18-C19-Cl20 95°; S2 on C3 axial; C4 on C3 equatorial; Cl17 on C16 equatorial; C19 on C18 axial; O6 on C7 axial    0.00
2          C1-S2-C3-C4 61°; S2-C3-C4-O5 -92°; C3-C4-O6-C7 -164°; C4-O6-C7-C8 -160°; C16-C18-C19-Cl20 103°; S2 on C3 axial; C4 on C3 equatorial; Cl17 on C16 equatorial; C19 on C18 axial; O6 on C7 axial  0.54
3          C1-S2-C3-C4 -71°; S2-C3-C4-O5 90°; C3-C4-O6-C7 -179°; C4-O6-C7-C8 -164°; C16-C18-C19-Cl20 101°                                                                                                 2.75
4          C1-S2-C3-C4 -53°; S2-C3-C4-O5 102°; C3-C4-O6-C7 178°; C4-O6-C7-C8 76°; C16-C18-C19-Cl20 102°; S2 on C3 axial; C4 on C3 equatorial; Cl17 on C16 equatorial; C19 on C18 axial; O6 on C7 axial    4.87